**Computed enthalpies of isomers (gas phase, 298.15 K)**

**C3H3FN2O (±1.4 kJ/mol)**

isomer	enthalpy above the lowest of these (kJ/mol)
Oc1nc(F)c[nH]1	0.0
Oc1c[nH]c(F)n1	10.1
Oc1cc(F)[nH]n1	66.0
Cc1noc(F)n1	98.7
Nc1cc(F)on1	138.4
[N-]=[N+]=CC(=O)CF	172.1
N#CC[C@H](F)N=O	253.8
C#CNC(=O)NF	343.0

**C6H11ClO (±0.8 kJ/mol)**

isomer	enthalpy above the lowest of these (kJ/mol)
COCC/C=C/CCl	0.0
COCC/C=C\CCl	4.6

**C7H12N6O3S2 (±1.2 kJ/mol)**

isomer	enthalpy above the lowest of these (kJ/mol)
O=S(=O)(Nc1nn[nH]n1)[C@H]1CSC[C@@H]2OCN[C@H]12	0.0
O=S(=O)(Nc1nn[nH]n1)[C@H]1CSC[C@H]2OCN[C@H]21	5.2
O=S(=O)(Nc1nn[nH]n1)[C@H]1CSC[C@H]2OCN[C@@H]21	5.7
O=S(=O)(Nc1nn[nH]n1)[C@H]1CSC[C@@H]2OCN[C@@H]12	17.9

**C10H11N5O7S (±1.4 kJ/mol)**

isomer	enthalpy above the lowest of these (kJ/mol)
CS(=O)(=O)c1cc(OC(=O)[C@H](/C=N\O)C(N)=O)nnc1C(N)=O	0.0
CS(=O)(=O)c1cc(OC(=O)[C@H](/C=N/O)C(N)=O)nnc1C(N)=O	7.2

**C15H25ClN2O3 (±1.3 kJ/mol)**

isomer	enthalpy above the lowest of these (kJ/mol)
O=[N+]([O-])[C@H]1N[C@H](Cl)C[C@H]2C[C@@H]([C@H](O)C3CCCCC3)C[C@@H]21	0.0
O=[N+]([O-])[C@H]1N[C@@H](Cl)C[C@@H]2C[C@H]([C@@H](O)C3CCCCC3)C[C@H]21	6.7
O=[N+]([O-])[C@H]1N[C@@H](Cl)C[C@H]2C[C@@H]([C@H](O)C3CCCCC3)C[C@H]21	20.0
O=[N+]([O-])[C@H]1N[C@H](Cl)C[C@@H]2C[C@@H]([C@@H](O)C3CCCCC3)C[C@H]21	28.8

**C13H16N6O3S2 (±4 kJ/mol)**

isomer	enthalpy above the lowest of these (kJ/mol)
C=Cc1nc([C@H](NC(=O)OC)[C@H](C(=O)c2nnns2)C(C)C)ns1	0.0
C/C(=N\[C@H]1CNCSC1)c1ncc2c(O)nnnc2c1S(C)(=O)=O	141.8